Enthalpies of isomers (computed, isolated molecules, 298.15 K)

**C16H27NO2 (±1.2 kJ/mol)**

| isomer | enthalpy above the lowest of these (kJ/mol) |
| --- | --- |
| C[C@H]1[C@H]2CCC[C@@H]2C[C@H]1O[C@H]1CC[C@@H]2COCN[C@H]21 | 25 |
| C[C@H]1[C@@H]2CCC[C@H]2C[C@H]1O[C@H]1CC[C@H]2COCN[C@@H]21 | 24 |
| C[C@H]1[C@H]2CCC[C@@H]2C[C@@H]1O[C@@H]1CC[C@H]2COCN[C@H]21 | 24 |
| C[C@H]1[C@H]2CCC[C@H]2C[C@H]1O[C@@H]1CC[C@@H]2COCN[C@@H]21 | 0 |

**C8H7F3O3 (±3 kJ/mol)**

| isomer | enthalpy above the lowest of these (kJ/mol) |
| --- | --- |
| O/C(=C\c1ccco1)COC(F)(F)F | 103 |
| COc1cc(O)cc(OC(F)(F)F)c1 | 55 |
| O=C(O)[C@H](CC(F)(F)F)c1ccco1 | 0 |

**C14H17F (±1 kJ/mol)**

| isomer | enthalpy above the lowest of these (kJ/mol) |
| --- | --- |
| FC[C@H]1C=CCC[C@H]1Cc1ccccc1 | 4 |
| FC[C@H]1C=CCC[C@@H]1Cc1ccccc1 | 0 |

**C7H12FNOS2 (±0.9 kJ/mol)**

| isomer | enthalpy above the lowest of these (kJ/mol) |
| --- | --- |
| O/N=C/CC[C@H]1CSCS[C@@H]1F | 13 |
| O/N=C\CC[C@H]1CSCS[C@@H]1F | 12 |
| O/N=C/CC[C@H]1CSCS[C@H]1F | 3 |
| O/N=C\CC[C@H]1CSCS[C@H]1F | 0 |

**C6H10O2S (±0.8 kJ/mol)**

| isomer | enthalpy above the lowest of these (kJ/mol) |
| --- | --- |
| C1OC[C@H]2CCS[C@@H]2O1 | 21 |
| C1OC[C@H]2CCS[C@H]2O1 | 0 |

**C12H14N2O2 (±1.1 kJ/mol)**

| isomer | enthalpy above the lowest of these (kJ/mol) |
| --- | --- |
| O=[N+]([O-])c1ccc([C@H]2N[C@H]2C2CCC2)cc1 | 0 |
| O=[N+]([O-])c1ccc([C@H]2N[C@@H]2C2CCC2)cc1 | 0 |

**C10H19NO (±0.9 kJ/mol)**

| isomer | enthalpy above the lowest of these (kJ/mol) |
| --- | --- |
| C=C[C@H](OC/C=C\CC)N(C)C | 6 |
| C=C[C@H](OC/C=C/CC)N(C)C | 0 |

**C8H9ClFN (±2 kJ/mol)**

| isomer | enthalpy above the lowest of these (kJ/mol) |
| --- | --- |
| CN(C)c1cc(Cl)ccc1F | 100 |
| F[C@H](CCCl)c1ccncc1 | 44 |
| F[C@H](CCl)Cc1ccncc1 | 42 |
| NC[C@H](F)c1ccc(Cl)cc1 | 39 |
| N[C@H](F)Cc1ccc(Cl)cc1 | 0 |